**Electron affinities of radicals (computed, isolated molecules, 298.15 K, ±2 kJ/mol)**

radical: anion; electron affinity (kJ/mol)
- [S]c1cccc2cc(-c3ccccc3)[nH]c12: [S-]c1cccc2cc(-c3ccccc3)[nH]c12; 241.3
- Sc1cccc2c1[N]C(c1ccccc1)=C2: Sc1cccc2cc(-c3ccccc3)[n-]c12; 283.9
- CCc1cnc(OC)nc1C=N[O]: CCc1cnc(OC)nc1C=N[O-]; 233.9
- [NH]C(=O)C1CCCC1Cl: [NH-]C(=O)C1CCCC1Cl; 311.9
- C[C](C#N)CC1CO1: C[C-](C#N)CC1CO1; 141.7
- FC1C[N]CNC1: FC1C[N-]CNC1; 128.3
- CCC1CCN(C([O])=O)CC1: CCC1CCN(C(=O)[O-])CC1; 318.0
- N#C[CH]CC(=O)OP(=O)(O)O: N#C[CH-]CC(=O)OP(=O)(O)O; 272.2
- N#CCCC(=O)OP([O])(=O)O: N#CCCC(=O)OP(=O)([O-])O; 488.4
- C=CCCCC[CH]C(=O)O: C=CCCCC[CH-]C(=O)O; 167.0
- C=CCCCCCC([O])=O: C=CCCCCCC(=O)[O-]; 329.1